**Proton affinities (computed, gas phase, 298.15 K, from a machine-learned potential, ±0.6 kcal/mol)**

O=C1CCC(C2CC2)CC1CO

| ion formed | atom | proton affinity (kcal/mol) |
| --- | --- | --- |
| OCC1CC(C2CC2)CCC1=[OH+] | O | 210.7 |

Cc1scnc1CN

| ion formed | atom | proton affinity (kcal/mol) |
| --- | --- | --- |
| Cc1sc[nH+]c1CN | N | 229.2 |
| Cc1scnc1C[NH3+] | N | 226.3 |

CC(=O)Oc1oc(Cl)cc1-c1ccccc1

| ion formed | atom | proton affinity (kcal/mol) |
| --- | --- | --- |
| CC(=[OH+])Oc1oc(Cl)cc1-c1ccccc1 | O | 194.7 |

N#Cc1ccc(C(O)C=CCC(=O)O)cc1

| ion formed | atom | proton affinity (kcal/mol) |
| --- | --- | --- |
| N#Cc1ccc(C([OH2+])C=CCC(=O)O)cc1 | O | 205.3 |
| N#Cc1ccc(C(O)C=CCC(O)=[OH+])cc1 | O | 205.0 |
| [NH+]#Cc1ccc(C(O)C=CCC(=O)O)cc1 | N | 200.1 |

CS(=O)(=O)C=NC(=O)Cc1ccncc1

| ion formed | atom | proton affinity (kcal/mol) |
| --- | --- | --- |
| CS(=O)(=O)C=NC(=O)Cc1cc[nH+]cc1 | N | 229.0 |
| CS(=O)(=O)C=NC(=[OH+])Cc1ccncc1 | O | 201.3 |
| CS(=O)(=O)C=[NH+]C(=O)Cc1ccncc1 | N | 200.5 |